**Calculated proton affinities (isolated molecules, 298.15 K, ±0.02 eV)**

**COC(=O)CC(F)F**

ion formed: atom; proton affinity (eV)
- COC(=[OH+])CC(F)F: O; 8.425
- C[OH+]C(=O)CC(F)F: O; 7.642

**CC(=O)OCC(=O)Nc1cccc(S)c1**

- CC(=O)OCC(=[OH+])Nc1cccc(S)c1: O; 9.290
- CC(=O)OCC(=O)Nc1cccc([SH2+])c1: S; 8.434

**CS(=O)(=O)c1cc([N+](=O)[O-])n[nH]1**

- CS(=O)(=O)c1cc([N+](=O)[O-])[nH+][nH]1: N; 8.314
- CS(=O)(=[OH+])c1cc([N+](=O)[O-])n[nH]1: O; 7.753